Effects of one substituent, calculated (isolated molecules, 298.15 K, from a machine-learned potential, ±2 kJ/mol)

Bond dissociation enthalpy:

substituent,molecule,product,bond dissociation enthalpy (kJ/mol)
H,O=Cc1ccn[nH]1,O=Cc1[c]cn[nH]1 + [H],505.8
amino,Nc1cc(C=O)[nH]n1,Nc1[c]c(C=O)[nH]n1 + [H],506.4
acetamido,CC(=O)Nc1cc(C=O)[nH]n1,CC(=O)Nc1[c]c(C=O)[nH]n1 + [H],510.6
chloro,O=Cc1cc(Cl)n[nH]1,O=Cc1[c]c(Cl)n[nH]1 + [H],511.7
trifluoromethyl,O=Cc1cc(C(F)(F)F)n[nH]1,O=Cc1[c]c(C(F)(F)F)n[nH]1 + [H],511.9
methoxycarbonyl,COC(=O)c1cc(C=O)[nH]n1,COC(=O)c1[c]c(C=O)[nH]n1 + [H],512.1
carbamoyl,NC(=O)c1cc(C=O)[nH]n1,NC(=O)c1[c]c(C=O)[nH]n1 + [H],513.6
methylsulfonyl,CS(=O)(=O)c1cc(C=O)[nH]n1,CS(=O)(=O)c1[c]c(C=O)[nH]n1 + [H],515.6

Deprotonation enthalpy:

substituent,molecule,product,deprotonation enthalpy (kJ/mol)
carboxy,O=C(O)COC(=O)CBr,O=C(O)COC(=O)[CH-]Br,1421.2
methylsulfonyl,CS(=O)(=O)COC(=O)CBr,CS(=O)(=O)COC(=O)[CH-]Br,1431.4
hydroxymethyl,O=C(CBr)OCCO,O=C([CH-]Br)OCCO,1467.2
phenoxy,O=C(CBr)OCOc1ccccc1,O=C([CH-]Br)OCOc1ccccc1,1467.8
acetyl,CC(=O)COC(=O)CBr,CC(=O)COC(=O)[CH-]Br,1469.7
aminomethyl,NCCOC(=O)CBr,NCCOC(=O)[CH-]Br,1492.0
ethyl,CCCOC(=O)CBr,CCCOC(=O)[CH-]Br,1507.6
dimethylamino,CN(C)COC(=O)CBr,CN(C)COC(=O)[CH-]Br,1510.4

substituent,molecule,product,deprotonation enthalpy (kJ/mol)
nitro,NC(CO)C[N+](=O)[O-],[NH-]C(CO)C[N+](=O)[O-],1538.2
trifluoromethyl,NC(CO)CC(F)(F)F,[NH-]C(CO)CC(F)(F)F,1565.2
acetoxy,CC(=O)OCC(N)CO,CC(=O)OCC([NH-])CO,1574.8
phenyl,NC(CO)Cc1ccccc1,[NH-]C(CO)Cc1ccccc1,1580.4
methoxycarbonyl,COC(=O)CC(N)CO,COC(=O)CC([NH-])CO,1584.0
vinyl,C=CCC(N)CO,C=CCC([NH-])CO,1584.8
ethyl,CCCC(N)CO,CCCC([NH-])CO,1594.2
methyl,CCC(N)CO,CCC([NH-])CO,1595.7